Computed interaction energies (isolated molecules, molecules kept rigid in the shapes that they have in contact, zero with the same shapes far apart, ±0.004 eV)

**COC=O and OO, O···H**

distance (Å)	interaction energy (eV)
1.46	-0.114
1.66	-0.310
1.86	-0.351
2.06	-0.329
2.26	-0.284
2.56	-0.215
2.86	-0.158
3.36	-0.095
3.86	-0.059
4.86	-0.026
5.86	-0.013
7.86	-0.005

**C#CC1C=C1 and C1CO1, C···O**

distance (Å)	interaction energy (eV)
2.76	-0.083
2.96	-0.181
3.16	-0.203
3.36	-0.191
3.56	-0.167
3.86	-0.128
4.16	-0.096
4.66	-0.059
5.16	-0.037
6.16	-0.016
7.16	-0.009
9.16	-0.003